## Reaction enthalpies from bond strengths, computed (isolated molecules, 298.15 K, bond dissociation enthalpies in kcal/mol, ±0.5 kcal/mol)

CS(=O)(=O)c1nnsn1 + ClCl → O=S(=O)(CCl)c1nnsn1 + Cl: ΔH -22.2 kcal/mol
  broken: C-H in CS(=O)(=O)c1nnsn1 105.0, Cl-Cl in ClCl 57.8
  formed: C-Cl in O=S(=O)(CCl)c1nnsn1 82.0, H-Cl in Cl 103.0

CSC1(C#N)CCCC1 + N → N#CN + CSC1CCCC1: ΔH 10.9 kcal/mol
  broken: C-C in CSC1(C#N)CCCC1 111.0, N-H in N 107.2
  formed: C-N in N#CN 116.9, C-H in CSC1CCCC1 90.4